Reaction enthalpies from bond strengths (computed, gas phase, 298.15 K, bond dissociation enthalpies in kJ/mol, from a machine-learned potential, ±2 kJ/mol)

NCc1c[nH]c(C2CC2)n1 + CCl (chloromethane) -> C (methane) + NCc1c[nH]c(C2CC2Cl)n1; broken H-C in NCc1c[nH]c(C2CC2)n1 455.1, C-Cl in CCl (chloromethane) 349.7; formed H-C in C (methane) 438.0, C-Cl in NCc1c[nH]c(C2CC2Cl)n1 384.4; ΔH 804.8 - 822.4 = -17.6 kJ/mol

NCc1nc(Br)c[nH]1 + F (hydrogen fluoride) -> NCF + Brc1c[nH]cn1; broken C-C in NCc1nc(Br)c[nH]1 438.7, F-H in F (hydrogen fluoride) 570.3; formed C-F in NCF 475.2, C-H in Brc1c[nH]cn1 491.8; ΔH 1009.0 - 967.0 = 42.0 kJ/mol

NCc1nc(C(=O)O)c[nH]1 + N (ammonia) -> Nc1nc(C(=O)O)c[nH]1 + CN (methylamine); broken C-C in NCc1nc(C(=O)O)c[nH]1 441.6, N-H in N (ammonia) 448.6; formed C-N in Nc1nc(C(=O)O)c[nH]1 467.1, C-H in CN (methylamine) 387.8; ΔH 890.2 - 854.9 = 35.3 kJ/mol